# Isomers (calculated, isolated molecules, 298.15 K)

## C16H16N4S (±4 kJ/mol)

| isomer | ΔH relative to the lowest isomer listed (kJ/mol) |
| --- | --- |
| c1cc2c(NC[C@@H]3CCCc4scnc43)ccnc2cn1 | 0 |
| c1cnc2ccc3c(c2c1)CC[C@@H](Cc1nnsn1)CC3 | 61 |
| C(=N\c1cncnn1)/c1cc2c(c3c1CCSC3)CCC2 | 155 |

## C3H6BrNO2 (±1.4 kJ/mol)

| isomer | ΔH relative to the lowest isomer listed (kJ/mol) |
| --- | --- |
| COC/C(Br)=N/O | 0 |
| C[C@@H](Br)C[N+](=O)[O-] | 22 |

## C8H11F (±0.8 kJ/mol)

| isomer | ΔH relative to the lowest isomer listed (kJ/mol) |
| --- | --- |
| C#C[C@H]1CC[C@H](F)CC1 | 0 |
| C#C[C@H]1CC[C@@H](F)CC1 | 2 |

## C10H14N4OS (±1.1 kJ/mol)

| isomer | ΔH relative to the lowest isomer listed (kJ/mol) |
| --- | --- |
| C(=N\c1nncs1)/N1CCC[C@@H]2CCO[C@@H]21 | 0 |
| C(=N\c1nncs1)/N1CCC[C@@H]2CCO[C@H]21 | 26 |
| C(=N/c1nncs1)/N1CCC[C@@H]2CCO[C@@H]21 | 30 |
| C(=N/c1nncs1)/N1CCC[C@@H]2CCO[C@H]21 | 49 |

## C12H14N2S (±3 kJ/mol)

| isomer | ΔH relative to the lowest isomer listed (kJ/mol) |
| --- | --- |
| CC(C)(C)c1ccnc(-c2cccs2)n1 | 0 |
| CSc1ccc2ccc(N(C)C)nc2c1 | 17 |
| CN(C)c1nc(Cc2ccccc2)cs1 | 41 |

## C3H7N5S (±1.7 kJ/mol)

| isomer | ΔH relative to the lowest isomer listed (kJ/mol) |
| --- | --- |
| NCCSc1nn[nH]n1 | 0 |
| CN(CN)c1nnns1 | 3 |
| CCNNc1nnns1 | 78 |

## C6H15NSi (±0.8 kJ/mol)

| isomer | ΔH relative to the lowest isomer listed (kJ/mol) |
| --- | --- |
| CC(C)(C)[C@@H]1N[C@H]1[SiH3] | 0 |
| CC(C)(C)[C@@H]1N[C@@H]1[SiH3] | 14 |

## C18H26OS (±1.3 kJ/mol)

| isomer | ΔH relative to the lowest isomer listed (kJ/mol) |
| --- | --- |
| CC(C)(C)c1ccccc1C[C@@]12COCC[C@@H]1CCS2 | 0 |
| CC(C)(C)c1ccccc1C[C@@]12COCC[C@H]1CCS2 | 9 |